## Isomers (computed, isolated molecules, 298.15 K, ±0.01 eV)

### C9H13NO4

{"isomer": "O=[N+]([O-])/C(=C\\C1CCC1)[C@@H]1CCOO1", "relative_enthalpy_ev": 0.000}
{"isomer": "O=[N+]([O-])/C(=C/C1CCC1)[C@@H]1CCOO1", "relative_enthalpy_ev": 0.010}

### C9H17NO

{"isomer": "CC(C)[C@@H]1CCC[C@H]1C(N)=O", "relative_enthalpy_ev": 0.000}
{"isomer": "CC(C)[C@@H]1CCC[C@@H]1C(N)=O", "relative_enthalpy_ev": 0.055}

### C13H15BrO3

{"isomer": "C[C@@H]1CCCO[C@H]1C(=O)Oc1cccc(Br)c1", "relative_enthalpy_ev": 0.000}
{"isomer": "C[C@@H]1CCCO[C@@H]1C(=O)Oc1cccc(Br)c1", "relative_enthalpy_ev": 0.029}

### C9H12N2O

{"isomer": "CC#CC/C(=N\\CCC#N)OC", "relative_enthalpy_ev": 0.000}
{"isomer": "CC#CC/C(=N/CCC#N)OC", "relative_enthalpy_ev": 0.164}

### C16H24O2S

{"isomer": "O=C(O[C@@H]1CC[C@@H]2C[C@@H]3CCCC[C@H]3S[C@H]21)C1CC1", "relative_enthalpy_ev": 0.000}
{"isomer": "O=C(O[C@@H]1CC[C@@H]2C[C@H]3CCCC[C@@H]3S[C@@H]21)C1CC1", "relative_enthalpy_ev": 0.020}
{"isomer": "O=C(O[C@@H]1CC[C@@H]2C[C@H]3CCCC[C@H]3S[C@@H]21)C1CC1", "relative_enthalpy_ev": 0.114}
{"isomer": "O=C(O[C@@H]1CC[C@@H]2C[C@H]3CCCC[C@@H]3S[C@H]21)C1CC1", "relative_enthalpy_ev": 0.212}

### C7H13NO2

{"isomer": "CC(C)CO/C=C/C(N)=O", "relative_enthalpy_ev": 0.000}
{"isomer": "CC(C)CO/C=C\\C(N)=O", "relative_enthalpy_ev": 0.050}